Molecules relaxed and distorted, calculated positions (bohr). Atoms in the order of the SMILES, hydrogens last

# C=CC/C=C/CO[C@@H](C=C)C=O

0.0133 hartree higher:
atom x y z
C1 6.728 1.186 -6.297
C2 4.269 1.199 -5.956
C3 2.985 2.175 -3.599
C4 1.519 0.119 -2.282
C5 -0.938 0.171 -1.909
C6 -2.366 -2.001 -0.650
O7 -3.585 -1.125 1.590
C8 -1.943 -0.605 3.633
C9 -3.286 0.752 5.663
C10 -5.692 1.240 5.738
C11 -0.973 -3.086 4.740
O12 1.110 -3.336 5.668
H13 7.516 0.406 -8.095
H14 7.997 1.808 -4.924
H15 2.968 0.586 -7.357
H16 1.669 3.707 -3.987
H17 4.502 2.915 -2.252
H18 2.666 -1.511 -1.594
H19 -2.019 1.706 -2.493
H20 -1.074 -3.524 -0.243
H21 -3.821 -2.725 -1.835
H22 -0.302 0.481 2.949
H23 -2.107 1.244 7.309
H24 -6.640 2.222 7.183
H25 -6.963 0.721 4.131
H26 -2.294 -4.680 4.672

Relaxed:
atom x y z
C1 6.712 1.155 -6.315
C2 4.228 1.238 -5.927
C3 3.014 2.181 -3.541
C4 1.565 0.123 -2.235
C5 -0.929 0.132 -1.875
C6 -2.329 -1.971 -0.613
O7 -3.603 -1.155 1.618
C8 -1.932 -0.636 3.619
C9 -3.294 0.729 5.694
C10 -5.757 1.229 5.668
C11 -0.940 -3.106 4.721
O12 1.112 -3.340 5.674
H13 7.493 0.439 -8.060
H14 8.027 1.805 -4.892
H15 2.953 0.563 -7.382
H16 1.729 3.738 -3.968
H17 4.481 2.905 -2.284
H18 2.658 -1.494 -1.599
H19 -2.049 1.737 -2.487
H20 -1.031 -3.528 -0.189
H21 -3.819 -2.696 -1.831
H22 -0.306 0.477 2.987
H23 -2.123 1.259 7.288
H24 -6.636 2.205 7.230
H25 -6.919 0.692 4.079
H26 -2.308 -4.683 4.621

# C=C[C@@H](S/C=C\C(=C)C)[C@@H]1CO1

0.0312 hartree higher:
atom x y z
C1 -6.140 -0.147 -2.863
C2 -3.691 -0.169 -3.634
C3 -1.744 -1.985 -2.780
S4 1.189 -0.395 -1.869
C5 -0.051 1.808 0.282
C6 1.292 3.113 2.075
C7 3.946 3.399 2.581
C8 4.779 4.925 4.419
C9 5.814 1.929 0.976
C10 -2.560 -3.710 -0.487
C11 -1.794 -6.284 -0.262
O12 -4.361 -5.634 -1.201
H13 -6.749 -1.325 -1.285
H14 -7.430 1.278 -3.588
H15 -3.289 1.067 -5.167
H16 -1.189 -3.291 -4.128
H17 -1.951 2.030 0.237
H18 0.171 4.487 3.073
H19 3.568 6.156 5.410
H20 6.910 5.136 4.697
H21 5.688 2.143 -1.090
H22 7.834 2.200 1.664
H23 5.605 -0.163 1.094
H24 -3.049 -2.502 1.100
H25 -0.617 -6.927 -1.800
H26 -1.725 -7.118 1.526

Relaxed:
atom x y z
C1 -6.099 -0.047 -2.792
C2 -3.739 -0.210 -3.650
C3 -1.783 -2.006 -2.669
S4 1.151 -0.383 -1.848
C5 -0.004 1.762 0.394
C6 1.292 3.188 2.053
C7 4.005 3.363 2.525
C8 4.823 4.922 4.355
C9 5.834 1.839 0.985
C10 -2.650 -3.598 -0.485
C11 -1.836 -6.216 -0.227
O12 -4.334 -5.621 -1.093
H13 -6.799 -1.266 -1.309
H14 -7.409 1.292 -3.607
H15 -3.113 1.018 -5.166
H16 -1.187 -3.260 -4.198
H17 -2.040 1.974 0.332
H18 0.141 4.420 3.217
H19 3.513 6.025 5.469
H20 6.814 5.118 4.765
H21 5.647 2.262 -1.022
H22 7.765 2.256 1.557
H23 5.503 -0.179 1.217
H24 -3.149 -2.572 1.218
H25 -0.601 -7.018 -1.650
H26 -1.746 -7.069 1.628

# CSC/N=C/P(C)C

0.0312 hartree higher:
atom x y z
C1 2.313 5.644 1.519
S2 -0.086 4.304 3.527
C3 -2.274 3.286 1.125
N4 -1.208 1.301 -0.433
C5 -2.274 -0.853 -0.332
P6 -1.271 -3.513 -2.265
C7 1.986 -2.880 -2.679
C8 -0.774 -5.806 0.300
H9 1.555 7.223 0.443
H10 3.052 4.215 0.245
H11 3.813 6.321 2.747
H12 -2.726 4.895 -0.079
H13 -3.984 2.689 2.130
H14 -3.944 -1.172 0.866
H15 2.949 -4.108 -3.873
H16 1.957 -0.931 -4.191
H17 2.985 -2.042 -1.210
H18 -2.580 -6.276 1.166
H19 0.508 -5.088 1.745
H20 0.007 -7.534 -0.499

Relaxed:
atom x y z
C1 2.313 5.644 1.519
S2 -0.086 4.304 3.527
C3 -2.274 3.286 1.125
N4 -1.208 1.301 -0.433
C5 -2.274 -0.853 -0.332
P6 -1.271 -3.513 -2.265
C7 1.980 -2.554 -2.932
C8 -0.774 -5.806 0.300
H9 1.555 7.223 0.443
H10 3.052 4.215 0.245
H11 3.813 6.321 2.747
H12 -2.726 4.895 -0.079
H13 -3.984 2.689 2.130
H14 -3.944 -1.172 0.866
H15 2.949 -4.108 -3.873
H16 1.957 -0.931 -4.191
H17 2.985 -2.042 -1.210
H18 -2.580 -6.276 1.166
H19 0.508 -5.088 1.745
H20 0.007 -7.534 -0.499

# C=C(C)C(=N)CC(C)(C)C

0.0742 hartree higher:
atom x y z
C1 -3.406 3.352 0.839
C2 -1.549 2.667 2.419
C3 -1.899 2.910 5.226
C4 0.929 1.689 1.507
N5 2.799 1.290 2.996
C6 1.702 0.766 -0.903
C7 0.930 -1.663 -2.026
C8 1.230 -1.814 -4.893
C9 -1.706 -2.587 -1.304
C10 2.907 -3.359 -0.786
H11 -5.169 4.077 1.571
H12 -3.234 3.219 -1.186
H13 -3.788 3.588 5.654
H14 -1.631 1.094 6.167
H15 -0.546 4.237 6.040
H16 2.323 1.689 4.818
H17 3.299 1.614 -1.679
H18 0.144 2.315 -2.433
H19 -0.178 -0.649 -5.848
H20 3.101 -1.165 -5.471
H21 1.000 -3.757 -5.544
H22 -1.960 -4.535 -1.924
H23 -1.995 -2.528 0.735
H24 -3.175 -1.440 -2.185
H25 4.811 -2.764 -1.301
H26 2.774 -3.295 1.266
H27 2.643 -5.308 -1.402

Relaxed:
atom x y z
C1 -3.406 3.352 0.839
C2 -1.549 2.667 2.419
C3 -1.899 2.910 5.226
C4 0.929 1.689 1.507
N5 2.799 1.290 2.996
C6 1.343 1.124 -1.256
C7 0.930 -1.663 -2.026
C8 1.230 -1.814 -4.893
C9 -1.706 -2.587 -1.304
C10 2.907 -3.359 -0.786
H11 -5.169 4.077 1.571
H12 -3.234 3.219 -1.186
H13 -3.788 3.588 5.654
H14 -1.631 1.094 6.167
H15 -0.546 4.237 6.040
H16 2.323 1.689 4.818
H17 3.299 1.614 -1.679
H18 0.144 2.315 -2.433
H19 -0.178 -0.649 -5.848
H20 3.101 -1.165 -5.471
H21 1.000 -3.757 -5.544
H22 -1.960 -4.535 -1.924
H23 -1.995 -2.528 0.735
H24 -3.175 -1.440 -2.185
H25 4.811 -2.764 -1.301
H26 2.774 -3.295 1.266
H27 2.643 -5.308 -1.402